Calculated proton affinities of O=C1CC(Cl)CO1 (isolated molecules, 298.15 K, ±0.4 kcal/mol)

ion formed,atom,proton affinity (kcal/mol)
[OH+]=C1CC(Cl)CO1,O,195.4